Computed electron affinities of radicals (isolated molecules, 298.15 K, machine-learned potential, ±0.019 eV):

radical: anion; electron affinity (eV)
COC[C](O)C#N: COC[C-](O)C#N; 1.363
COCC([O])C#N: COCC([O-])C#N; 2.964